Dissociation curves of c1cnc[nH]1 and CSSC (dimethyl disulfide), C···S, computed (isolated molecules, molecules kept rigid in the shapes that they have in contact, zero with the same shapes far apart, ±0.4 kJ/mol):

{"distance_angstrom": 3.39, "interaction_energy_kj_per_mol": -13.5}
{"distance_angstrom": 3.59, "interaction_energy_kj_per_mol": -20.9}
{"distance_angstrom": 3.79, "interaction_energy_kj_per_mol": -22.7}
{"distance_angstrom": 3.99, "interaction_energy_kj_per_mol": -21.6}
{"distance_angstrom": 4.19, "interaction_energy_kj_per_mol": -19.3}
{"distance_angstrom": 4.49, "interaction_energy_kj_per_mol": -15.5}
{"distance_angstrom": 4.79, "interaction_energy_kj_per_mol": -11.9}
{"distance_angstrom": 5.29, "interaction_energy_kj_per_mol": -7.7}
{"distance_angstrom": 5.79, "interaction_energy_kj_per_mol": -5.1}
{"distance_angstrom": 6.79, "interaction_energy_kj_per_mol": -2.4}
{"distance_angstrom": 7.79, "interaction_energy_kj_per_mol": -1.4}
{"distance_angstrom": 9.79, "interaction_energy_kj_per_mol": -0.6}